Vibrations of CC(C)(C)[C@H]1CCC[C@H](C#N)C[C@H]1/C=C\c1cocn1, C17H24N2O (computed, isolated molecules, harmonic):

Harmonic vibrations (cm^-1): 25, 33, 50, 70, 84, 102, 120, 140, 148, 195, 216, 226, 240, 247, 263, 283, 308, 311, 342, 346, 351, 381, 396, 406, 448, 455, 501, 524, 547, 592, 628, 646, 676, 697, 726, 752, 764, 780, 804, 833, 863, 870, 880, 921, 927, 934, 947, 951, 960, 974, 981, 1002, 1007, 1038, 1040, 1051, 1063, 1091, 1097, 1107, 1145, 1152, 1174, 1199, 1202, 1227, 1237, 1238, 1258, 1273, 1279, 1290, 1312, 1315, 1334, 1350, 1354, 1356, 1367, 1390, 1394, 1396, 1402, 1403, 1408, 1417, 1432, 1446, 1481, 1484, 1491, 1493, 1495, 1500, 1507, 1513, 1522, 1527, 1562, 1591, 1708, 2285, 3019, 3023, 3025, 3026, 3028, 3031, 3033, 3035, 3046, 3069, 3082, 3085, 3088, 3095, 3096, 3102, 3106, 3112, 3118, 3128, 3138, 3164, 3284, 3298
Zero-point energy: 240.9 kcal/mol
Entropy at 298.15 K (vibrations below 60 cm^-1 counted as 60): 592.5 J/(mol K)
Rotational constants (GHz): 0.479, 0.245, 0.204